**Calculated bond dissociation enthalpies (gas phase, 298.15 K, from a machine-learned potential, ±0.5 kcal/mol)**

CN(C)N1CCC(C(N)=O)C1

bond,radicals formed,bond dissociation enthalpy (kcal/mol)
N-H,CN(C)N1CCC(C([NH])=O)C1 + [H],114.1
C-N,CN(C)N1CCC([C]=O)C1 + [NH2],100.5
C-H,CN(C)N1C[CH]C(C(N)=O)C1 + [H],97.5
C-H,[CH2]N(C)N1CCC(C(N)=O)C1 + [H],93.2
C-H,CN(C)N1CC[C](C(N)=O)C1 + [H],92.7
C-H,CN(C)N1[CH]C(C(N)=O)CC1 + [H],92.4
C-H,CN(C)N1[CH]CC(C(N)=O)C1 + [H],91.6
C-C,CN(C)N1C[CH]CC1 + N[C]=O,87.1
C-N,[CH3] + C[N]N1CCC(C(N)=O)C1,64.0
N-N,C[N]C + NC(=O)C1CC[N]C1,56.1

CN(C)N1CCC(C2CC2)C1

bond,radicals formed,bond dissociation enthalpy (kcal/mol)
C-H,CN(C)N1CCC(C2[CH]C2)C1 + [H],108.8
C-H,CN(C)N1CCC([C]2CC2)C1 + [H],106.3
C-H,CN(C)N1C[CH]C(C2CC2)C1 + [H],97.6
C-C,CN(C)N1C[CH]CC1 + [CH]1CC1,96.4
C-H,CN(C)N1CC[C](C2CC2)C1 + [H],94.5
C-H,[CH2]N(C)N1CCC(C2CC2)C1 + [H],93.0
C-H,CN(C)N1[CH]C(C2CC2)CC1 + [H],90.7
C-H,CN(C)N1[CH]CC(C2CC2)C1 + [H],90.3
C-N,[CH3] + C[N]N1CCC(C2CC2)C1,63.0
N-N,C[N]C + C1CC(C2CC2)C[N]1,54.0

CN(C)N1CCC(C=O)C1

bond,radicals formed,bond dissociation enthalpy (kcal/mol)
C-H,CN(C)N1C[CH]C(C=O)C1 + [H],97.7
C-H,[CH2]N(C)N1CCC(C=O)C1 + [H],93.5
C-H,CN(C)N1[CH]CC(C=O)C1 + [H],91.3
C-H,CN(C)N1CCC([C]=O)C1 + [H],89.4
C-H,CN(C)N1[CH]C(C=O)CC1 + [H],88.8
C-H,CN(C)N1CC[C](C=O)C1 + [H],86.9
C-C,CN(C)N1C[CH]CC1 + [CH]=O,81.5
C-N,[CH3] + C[N]N1CCC(C=O)C1,62.6
N-N,C[N]C + O=CC1CC[N]C1,54.6

CN(C)N1CCC(CN)C1

bond,radicals formed,bond dissociation enthalpy (kcal/mol)
N-H,CN(C)N1CCC(C[NH])C1 + [H],99.2
C-H,CN(C)N1C[CH]C(CN)C1 + [H],97.9
C-H,CN(C)N1CC[C](CN)C1 + [H],96.6
C-H,[CH2]N(C)N1CCC(CN)C1 + [H],92.7
C-H,CN(C)N1CCC([CH]N)C1 + [H],91.6
C-H,CN(C)N1[CH]CC(CN)C1 + [H],90.6
C-H,CN(C)N1[CH]C(CN)CC1 + [H],90.3
C-N,[CH2]C1CCN(N(C)C)C1 + [NH2],85.7
C-C,CN(C)N1C[CH]CC1 + [CH2]N,80.0
C-N,[CH3] + C[N]N1CCC(CN)C1,61.9
N-N,C[N]C + NCC1CC[N]C1,54.2

CN(C)N1CCC(CO)C1

bond,radicals formed,bond dissociation enthalpy (kcal/mol)
O-H,CN(C)N1CCC(C[O])C1 + [H],106.3
C-H,CN(C)N1CC[C](CO)C1 + [H],99.5
C-H,CN(C)N1C[CH]C(CO)C1 + [H],98.3
C-O,[CH2]C1CCN(N(C)C)C1 + [OH],96.9
C-H,CN(C)N1CCC([CH]O)C1 + [H],93.9
C-H,[CH2]N(C)N1CCC(CO)C1 + [H],93.4
C-H,CN(C)N1[CH]CC(CO)C1 + [H],92.1
C-H,CN(C)N1[CH]C(CO)CC1 + [H],91.8
C-C,CN(C)N1C[CH]CC1 + [CH2]O,87.0
C-N,[CH3] + C[N]N1CCC(CO)C1,64.5
N-N,C[N]C + OCC1CC[N]C1,56.8

CN(C)N1CCC(N)C1

bond,radicals formed,bond dissociation enthalpy (kcal/mol)
N-H,CN(C)N1CCC([NH])C1 + [H],99.9
C-H,CN(C)N1C[CH]C(N)C1 + [H],98.5
C-H,[CH2]N(C)N1CCC(N)C1 + [H],92.9
C-H,CN(C)N1CC[C](N)C1 + [H],91.8
C-H,CN(C)N1[CH]CC(N)C1 + [H],91.1
C-H,CN(C)N1[CH]C(N)CC1 + [H],90.9
C-N,CN(C)N1C[CH]CC1 + [NH2],85.0
C-N,[CH3] + C[N]N1CCC(N)C1,62.8
N-N,C[N]C + NC1CC[N]C1,54.3

CN(C)N1CCC(O)C1

bond,radicals formed,bond dissociation enthalpy (kcal/mol)
O-H,CN(C)N1CCC([O])C1 + [H],106.1
C-H,CN(C)N1C[CH]C(O)C1 + [H],98.5
C-H,CN(C)N1CC[C](O)C1 + [H],96.3
C-O,CN(C)N1C[CH]CC1 + [OH],95.2
C-H,[CH2]N(C)N1CCC(O)C1 + [H],93.1
C-H,CN(C)N1[CH]CC(O)C1 + [H],91.9
C-H,CN(C)N1[CH]C(O)CC1 + [H],89.9
C-N,[CH3] + C[N]N1CCC(O)C1,63.5
N-N,C[N]C + OC1CC[N]C1,55.5

CN(C)N1CCC([N+](=O)[O-])C1

bond,radicals formed,bond dissociation enthalpy (kcal/mol)
C-H,CN(C)N1C[CH]C([N+](=O)[O-])C1 + [H],98.8
C-H,CN(C)N1CC[C]([N+](=O)[O-])C1 + [H],93.5
C-H,[CH2]N(C)N1CCC([N+](=O)[O-])C1 + [H],93.4
C-H,CN(C)N1[CH]CC([N+](=O)[O-])C1 + [H],92.0
C-H,CN(C)N1[CH]C([N+](=O)[O-])CC1 + [H],88.8
C-N,[CH3] + C[N]N1CCC([N+](=O)[O-])C1,63.6
C-N,CN(C)N1C[CH]CC1 + O=[N+][O-],61.0
N-N,C[N]C + O=[N+]([O-])C1CC[N]C1,55.0